# Conformers of CS(=O)(=O)[C@@H](C=O)/C=C/C=O, computed (gas phase, atoms numbered as in the SMILES, hydrogens last, machine-learned potential, ±0.1 kcal/mol)

| conformer | shape | relative energy (kcal/mol) |
| --- | --- | --- |
| 1 | C1-S2-C5-C6 -72°; S2-C5-C6-O7 100°; S2-C5-C8-C9 79°; C8-C9-C10-O11 180° | 0.00 |
| 2 | C1-S2-C5-C6 67°; S2-C5-C6-O7 -95°; S2-C5-C8-C9 119°; C8-C9-C10-O11 -179° | 0.81 |
| 3 | C1-S2-C5-C6 171°; S2-C5-C6-O7 125°; S2-C5-C8-C9 109°; C8-C9-C10-O11 178° | 0.90 |
| 4 | C1-S2-C5-C6 -68°; S2-C5-C6-O7 85°; S2-C5-C8-C9 -119°; C8-C9-C10-O11 180° | 0.94 |
| 5 | C1-S2-C5-C6 70°; S2-C5-C6-O7 -97°; S2-C5-C8-C9 -140°; C8-C9-C10-O11 179° | 1.42 |